Heats of reaction, calculated (gas phase, 298.15 K, from a machine-learned potential, ±0.04 eV)

| reaction | type | heat of reaction (eV) | Gibbs energy of reaction (eV) |
| --- | --- | --- | --- |
| CC(C)C(C)(C)CCc1ccccc1 + nitric acid (O[N+](=O)[O-]) -> CC(C)C(C)(C)CCc1cccc([N+](=O)[O-])c1 + water (O) | nitration of the aromatic ring with nitric acid | -1.351 | -1.276 |
| CC(C)C(C)(C)CCc1ccccc1 + chlorine (ClCl) -> CC(CCl)C(C)(C)CCc1ccccc1 + hydrogen chloride (Cl) | chlorination of a saturated carbon | -1.208 | -1.193 |
| CC(C)C(C)(C)CCc1ccccc1 + chlorine (ClCl) -> CC(C)C(C)(C)CCc1ccccc1Cl + hydrogen chloride (Cl) | chlorination of the aromatic ring | -1.321 | -1.282 |
| CC(C)C(C)(C)CCc1ccccc1 + methane (C) -> isobutane (CC(C)C) + CC(C)CCc1ccccc1 | exchange of groups with methane | 0.065 | -0.038 |